Computed reaction enthalpies from bond strengths (gas phase, 298.15 K, bond dissociation enthalpies in kJ/mol, machine-learned potential, ±2 kJ/mol)

O=CCNS(=O)(=O)C[N+](=O)[O-] + Cl -> O=CCCl + NS(=O)(=O)C[N+](=O)[O-]
Broken: C-N in O=CCNS(=O)(=O)C[N+](=O)[O-] 359.4, Cl-H in Cl 431.1
Formed: C-Cl in O=CCCl 312.3, N-H in NS(=O)(=O)C[N+](=O)[O-] 459.3
ΔH = 790.5 - 771.6 = 18.9 kJ/mol

CCC1COC([N+](=O)[O-])C1 + F -> CF + CC1COC([N+](=O)[O-])C1
Broken: C-C in CCC1COC([N+](=O)[O-])C1 375.7, F-H in F 570.3
Formed: C-F in CF 461.5, C-H in CC1COC([N+](=O)[O-])C1 425.6
ΔH = 946.0 - 887.1 = 58.9 kJ/mol

CS(=O)CC[SiH3] + [H][H] -> C[SiH3] + CS(C)=O
Broken: C-C in CS(=O)CC[SiH3] 365.2, H-H in [H][H] 435.4
Formed: C-H in C[SiH3] 424.6, C-H in CS(C)=O 424.5
ΔH = 800.6 - 849.1 = -48.5 kJ/mol

COCCC=Cc1ccccc1 + S -> COCS + CC=Cc1ccccc1
Broken: C-C in COCCC=Cc1ccccc1 283.4, S-H in S 380.5
Formed: C-S in COCS 302.8, C-H in CC=Cc1ccccc1 346.4
ΔH = 663.9 - 649.2 = 14.7 kJ/mol